Calculated geometry and vibrations (isolated molecules, Å, at the energy minimum):

C=C/C(O)=C/C(=O)Cc1ccc(C)cc1, C13H14O2:

29
C13H14O2
H -2.31 3.53 3.54
H 1.27 -0.37 -3.55
H -1.36 -3.03 -1.48
C -0.53 -2.33 -1.47
H 2.40 0.17 -1.43
C 1.57 -0.53 -1.43
C 0.10 -2.03 -0.28
C -0.13 -1.73 -2.67
C 0.93 -0.83 -2.63
H -0.23 -2.49 0.64
H 0.69 1.64 0.61
C -0.53 1.93 2.31
H -0.40 -1.51 -4.79
C 0.85 -0.06 1.98
C -0.83 -2.06 -3.96
H -2.30 4.88 2.27
C -1.05 3.23 1.89
O 0.49 -0.58 3.04
C 1.17 -1.12 -0.24
H -0.77 -3.12 -4.18
C 1.82 -0.78 1.07
H -1.89 -1.80 -3.90
C -1.94 3.92 2.61
H 2.69 -0.14 0.90
H -0.56 0.59 3.60
O -1.00 1.47 3.47
C 0.36 1.23 1.55
H 2.15 -1.68 1.60
H -0.67 3.61 0.95

Frequencies (harmonic, cm-1): 9, 12, 28, 33, 85, 120, 145, 177, 208, 268, 297, 321, 370, 384, 413, 419, 456, 502, 531, 569, 649, 660, 704, 732, 759, 782, 814, 828, 854, 863, 917, 924, 930, 962, 965, 970, 987, 1008, 1011, 1042, 1064, 1066, 1124, 1143, 1193, 1204, 1222, 1244, 1273, 1305, 1322, 1330, 1350, 1418, 1420, 1444, 1446, 1468, 1475, 1494, 1504, 1554, 1624, 1627, 1661, 1668, 1706, 3040, 3055, 3106, 3119, 3128, 3164, 3166, 3166, 3182, 3184, 3192, 3218, 3240, 3263
Zero-point energy: 149.1 kcal/mol
Entropy at 298.15 K (vibrations below 60 cm^-1 counted as 60): 507.9 J/(mol K)
Rotational constants (GHz): 1.038, 0.293, 0.261

C=C/C(O)=C\C(=O)Cc1ccc(Cl)cc1, C12H11ClO2:

26
C12H11ClO2
H -0.74 -0.81 -2.30
C -1.91 -3.25 -0.28
C 1.21 0.67 -0.72
H -0.85 -4.14 1.35
C 0.74 1.04 0.62
H 0.65 0.23 1.33
H 1.16 -2.74 1.01
Cl -3.32 -4.23 -0.05
H 2.34 -1.06 -0.15
C -0.76 -1.54 -1.50
O -0.04 2.50 2.31
H 0.12 5.57 0.09
H -0.28 4.81 1.73
O 1.32 1.43 -1.66
C 0.39 2.28 1.04
C 0.07 4.69 0.71
C 0.31 -2.62 0.36
H 0.78 3.37 -0.78
C 0.36 -1.68 -0.66
H 1.97 -0.93 -1.88
C -0.82 -3.41 0.56
C -1.89 -2.32 -1.31
H -2.75 -2.21 -1.96
H -0.06 1.66 2.77
C 0.43 3.50 0.24
C 1.56 -0.80 -0.88

Frequencies (harmonic, cm-1): 16, 20, 28, 67, 112, 119, 166, 181, 243, 269, 314, 346, 366, 402, 412, 418, 448, 470, 505, 555, 608, 642, 684, 703, 754, 768, 819, 822, 831, 844, 870, 947, 959, 966, 970, 986, 1036, 1042, 1056, 1111, 1120, 1135, 1198, 1216, 1225, 1232, 1298, 1309, 1314, 1332, 1345, 1418, 1439, 1475, 1491, 1531, 1614, 1621, 1646, 1685, 1734, 3053, 3119, 3146, 3165, 3176, 3180, 3211, 3213, 3236, 3262, 3825
Zero-point energy: 125.6 kcal/mol
Entropy at 298.15 K (vibrations below 60 cm^-1 counted as 60): 505.0 J/(mol K)
Rotational constants (GHz): 1.018, 0.226, 0.209

C=CCC(=O)/C=C(/O)C1CC1, C9H12O2:

23
C9H12O2
H 0.45 0.69 1.47
H -0.71 -2.68 2.11
C -1.70 -0.72 1.99
H -0.67 -0.06 -2.03
H -0.12 -0.56 4.25
H 0.94 2.48 -2.80
O 1.77 1.55 -0.41
C -0.07 -1.51 3.72
O -1.85 -0.78 -0.39
C -1.22 -0.38 0.58
C -0.78 -1.72 2.62
C 0.00 0.42 0.53
H 0.58 -2.27 4.13
C 0.46 1.54 -3.07
H -1.72 0.19 2.60
H -2.71 -1.11 1.90
H 2.16 1.77 -1.26
H -0.32 1.64 -3.81
H 1.06 -0.48 -3.76
H 2.31 0.35 -2.76
C 0.23 0.53 -1.97
C 1.27 0.29 -3.04
C 0.64 0.82 -0.59

Frequencies (harmonic, cm-1): 25, 39, 56, 76, 151, 161, 229, 264, 269, 330, 333, 376, 410, 544, 596, 646, 664, 734, 776, 806, 843, 856, 912, 916, 936, 940, 962, 971, 1022, 1049, 1069, 1072, 1093, 1159, 1173, 1213, 1215, 1232, 1254, 1292, 1324, 1336, 1360, 1455, 1463, 1477, 1491, 1523, 1670, 1688, 1737, 3049, 3114, 3140, 3143, 3145, 3157, 3190, 3230, 3236, 3237, 3246, 3837
Zero-point energy: 120.0 kcal/mol
Entropy at 298.15 K (vibrations below 60 cm^-1 counted as 60): 452.3 J/(mol K)
Rotational constants (GHz): 2.274, 0.553, 0.485